# Proton affinities, calculated (gas phase, 298.15 K, ±2 kJ/mol)

## O=S(=O)(O)OCCc1ccccc1

ion formed: atom; proton affinity (kJ/mol)
- O=S(O)(=[OH+])OCCc1ccccc1: O; 799
- O=S(=O)([OH2+])OCCc1ccccc1: O; 740
- O=S(=O)(O)[OH+]CCc1ccccc1: O; 733

## CCCC(=O)CN(C)C

- CCCC(=O)C[NH+](C)C: N; 968

## Nc1nc(=O)[nH]cc1-c1ccncc1

- Nc1[nH+]c(=O)[nH]cc1-c1ccncc1: N; 947
- Nc1nc(=O)[nH]cc1-c1cc[nH+]cc1: N; 930
- [NH3+]c1nc(=O)[nH]cc1-c1ccncc1: N; 821

## CC(C)c1cc(Cc2ccccc2)no1

- CC(C)c1cc(Cc2ccccc2)[nH+]o1: N; 921